**Calculated tautomeric equilibria (gas phase, 298.15 K, ±0.7 kcal/mol)**

| tautomer A | tautomer B | ΔH (A to B) (kcal/mol) | ΔG (A to B) (kcal/mol) | B at equilibrium (%) |
| --- | --- | --- | --- | --- |
| CC(=O)Oc1ccc2ccc(Cl)nc2c1 | C=C(O)Oc1ccc2ccc(Cl)nc2c1 | 24.7 | 25.2 | <1 |
| CC(O)(CCO)c1cc(C(=O)CO)cnc1N | CC(O)(CCO)c1cc(C(=O)CO)c[nH]c1=N | 12.6 | 12.1 | <1 |
| CC(O)(CCO)c1cc(C(=O)CO)cnc1N | CC(O)(CCO)c1cc(C(O)C=O)cnc1N | 8.8 | 8.1 | <1 |
| CC(O)(CCO)c1cc(C(=O)CO)cnc1N | CC(O)(CCO)C1=CC(C(=O)CO)C=NC1=N | 31.8 | 30.8 | <1 |
| CC(O)(CCO)c1cc(C(=O)CO)cnc1N | CC(O)(CCO)C1C=C(C(=O)CO)C=NC1=N | 29.7 | 28.5 | <1 |
| CS(=O)(=O)c1ccc(S)nn1 | CS(=O)(=O)c1ccc(=S)[nH]n1 | -2.8 | -2.5 | 99 |